## Enthalpies of homolysis, computed (gas phase, 298.15 K, some bonds left out, ±2 kJ/mol)

### CSC1CN([N+](=O)[O-])CCO1

bond,radicals formed,enthalpy of homolysis (kJ/mol)
C-H,CSC1CN([N+](=O)[O-])C[CH]O1 + [H],410
C-H,CSC1CN([N+](=O)[O-])[CH]CO1 + [H],397
C-H,[CH2]SC1CN([N+](=O)[O-])CCO1 + [H],396
C-H,CS[C]1CN([N+](=O)[O-])CCO1 + [H],389
C-H,CSC1[CH]N([N+](=O)[O-])CCO1 + [H],386
C-S,[CH3] + O=[N+]([O-])N1CCOC([S])C1,314
C-S,C[S] + O=[N+]([O-])N1C[CH]OCC1,299
N-N,CSC1C[N]CCO1 + O=[N+][O-],197

### CSC1CN(c2ccccc2)CCO1

bond,radicals formed,enthalpy of homolysis (kJ/mol)
C-H,CSC1CN(c2cc[c]cc2)CCO1 + [H],475
C-H,CSC1CN(c2c[c]ccc2)CCO1 + [H],470
C-H,CSC1CN(c2[c]cccc2)CCO1 + [H],468
C-H,CSC1CN(c2ccccc2)C[CH]O1 + [H],409
C-N,CSC1C[N]CCO1 + [c]1ccccc1,400
C-H,[CH2]SC1CN(c2ccccc2)CCO1 + [H],395
C-H,CS[C]1CN(c2ccccc2)CCO1 + [H],390
C-H,CSC1[CH]N(c2ccccc2)CCO1 + [H],384
C-H,CSC1CN(c2ccccc2)[CH]CO1 + [H],384
C-S,[CH3] + [S]C1CN(c2ccccc2)CCO1,310
C-S,C[S] + [CH]1CN(c2ccccc2)CCO1,302

### CSC1CNCCO1

bond,radicals formed,enthalpy of homolysis (kJ/mol)
C-H,CSC1CNC[CH]O1 + [H],406
N-H,CSC1C[N]CCO1 + [H],399
C-H,[CH2]SC1CNCCO1 + [H],394
C-H,CSC1[CH]NCCO1 + [H],391
C-H,CSC1CN[CH]CO1 + [H],391
C-H,CS[C]1CNCCO1 + [H],389
C-S,[CH3] + [S]C1CNCCO1,312
C-S,C[S] + [CH]1CNCCO1,303

### CSN1CCOC(C(=O)O)C1

bond,radicals formed,enthalpy of homolysis (kJ/mol)
O-H,CSN1CCOC(C([O])=O)C1 + [H],465
C-O,CSN1CCOC([C]=O)C1 + [OH],458
C-H,CSN1C[CH]OC(C(=O)O)C1 + [H],413
C-H,[CH2]SN1CCOC(C(=O)O)C1 + [H],396
C-H,CSN1[CH]C(C(=O)O)OCC1 + [H],393
C-H,CSN1[CH]COC(C(=O)O)C1 + [H],393
C-C,CSN1C[CH]OCC1 + O=[C]O,373
N-S,C[S] + O=C(O)C1C[N]CCO1,262
C-S,[CH3] + O=C(O)C1CN([S])CCO1,249

### CSN1CCOC(C(C)(C)C)C1

bond,radicals formed,enthalpy of homolysis (kJ/mol)
C-H,[CH2]C(C)(C)C1CN(SC)CCO1 + [H],426
C-H,CSN1C[CH]OC(C(C)(C)C)C1 + [H],408
C-H,CSN1CCO[C](C(C)(C)C)C1 + [H],403
C-H,[CH2]SN1CCOC(C(C)(C)C)C1 + [H],394
C-H,CSN1[CH]COC(C(C)(C)C)C1 + [H],392
C-H,CSN1[CH]C(C(C)(C)C)OCC1 + [H],390
C-C,CSN1CCOC([C](C)C)C1 + [CH3],365
C-C,CSN1C[CH]OCC1 + C[C](C)C,359
N-S,C[S] + CC(C)(C)C1C[N]CCO1,258
C-S,[CH3] + CC(C)(C)C1CN([S])CCO1,243

### CSN1CCOC(C(C)C)C1

bond,radicals formed,enthalpy of homolysis (kJ/mol)
C-H,[CH2]C(C)C1CN(SC)CCO1 + [H],426
C-H,CSN1C[CH]OC(C(C)C)C1 + [H],412
C-H,CSN1CCOC([C](C)C)C1 + [H],408
C-H,CSN1CCO[C](C(C)C)C1 + [H],404
C-H,[CH2]SN1CCOC(C(C)C)C1 + [H],394
C-H,CSN1[CH]COC(C(C)C)C1 + [H],392
C-H,CSN1[CH]C(C(C)C)OCC1 + [H],392
C-C,C[CH]C1CN(SC)CCO1 + [CH3],372
C-C,CSN1C[CH]OCC1 + C[CH]C,366
N-S,C[S] + CC(C)C1C[N]CCO1,259
C-S,[CH3] + CC(C)C1CN([S])CCO1,244